Calculated positions (Å) and forces (meV/Å, ±9), a distorted molecule. Atoms in the order of the SMILES, hydrogens last

C#CC[C@H]1COC(=O)[C@@H]1[C@H]1CO1

Energy above the relaxed shape: 235 meV

C1: at (1.745, -2.705, -0.372); force (-81, 61, -50)
C2: at (1.108, -1.875, -0.972); force (83, 761, -432)
C3: at (0.364, -0.798, -1.689); force (-3395, -4286, 1732)
C4: at (-0.750, -0.232, -0.755); force (613, 382, -369)
C5: at (-1.753, -1.222, -0.170); force (196, -157, -132)
O6: at (-2.250, -0.606, 1.030); force (26, 30, -47)
C7: at (-1.386, 0.342, 1.464); force (32, 7, 24)
O8: at (-1.573, 0.983, 2.455); force (-20, 4, 7)
C9: at (-0.211, 0.432, 0.506); force (-46, 43, 21)
C10: at (0.270, 1.839, 0.328); force (-43, -15, 15)
C11: at (1.428, 2.347, 1.049); force (13, 30, 26)
O12: at (1.532, 1.972, -0.332); force (18, -14, -21)
H13: at (2.321, -3.437, 0.138); force (-26, -44, 21)
H14: at (-0.170, -1.311, -2.529); force (575, 607, 357)
H15: at (0.973, -0.076, -2.024); force (2162, 2577, -1161)
H16: at (-1.293, 0.517, -1.337); force (-69, 37, 47)
H17: at (-1.271, -2.163, 0.096); force (-8, -5, -4)
H18: at (-2.604, -1.416, -0.815); force (-24, 2, -15)
H19: at (0.597, -0.177, 0.924); force (-6, -5, -7)
H20: at (-0.480, 2.550, -0.004); force (-4, 8, -1)
H21: at (1.944, 1.693, 1.739); force (6, -11, -4)
H22: at (1.513, 3.408, 1.240); force (-3, -11, -10)